Distorted molecules: calculated forces (nN, ±0.014) and positions (pm); atoms in the order of the SMILES, hydrogens last

CC#C[C@H]1C[C@@H]1CCO

Energy above the relaxed shape: 37 zJ

atom Fx Fy Fz x y z
C1 -5.064 -3.476 6.570 78.3 -342.0 -194.9
C2 0.836 -0.482 -1.335 30.3 -240.0 -96.8
C3 -0.006 -0.034 -0.008 -5.8 -153.9 -20.3
C4 -0.048 -0.014 0.046 -47.7 -49.1 69.0
C5 -0.019 0.021 0.025 26.4 -25.8 198.6
C6 -0.035 -0.007 0.006 40.6 73.0 87.3
C7 -0.035 -0.017 0.021 -23.4 208.9 96.0
C8 -0.023 0.027 -0.026 -47.0 270.1 -41.1
O9 0.012 0.028 0.011 -136.9 194.5 -120.5
H10 1.302 0.776 -0.070 -12.6 -394.4 -233.5
H11 3.185 2.183 -4.147 134.8 -304.3 -268.5
H12 -0.195 1.045 -1.080 131.8 -420.7 -136.1
H13 -0.007 0.014 0.014 -154.1 -30.1 71.4
H14 0.017 -0.004 -0.016 -33.0 3.2 284.1
H15 0.008 -0.009 0.008 109.5 -91.2 219.5
H16 0.029 -0.002 -0.009 134.2 69.1 33.1
H17 0.020 -0.003 -0.004 -118.8 201.1 148.7
H18 0.001 0.000 -0.001 40.4 276.2 154.0
H19 0.010 0.006 -0.005 48.8 282.4 -92.8
H20 0.015 -0.029 0.000 -92.1 368.7 -31.1
H21 -0.001 -0.023 0.004 -99.0 107.2 -132.8

CP(C)[C@H]1C=CCC[C@H]1C1CC1

Energy above the relaxed shape: 72 zJ

atom Fx Fy Fz x y z
C1 2.081 -1.858 -0.046 133.8 -89.5 202.0
P2 0.391 1.616 -1.851 1.7 -181.9 114.0
C3 -0.238 -0.920 3.231 -109.4 -213.1 250.3
C4 0.713 -4.920 -2.852 -95.2 -37.4 33.0
C5 0.385 4.371 -0.148 -111.0 80.7 112.4
C6 -0.281 -2.180 -0.323 -109.2 205.8 60.0
C7 1.635 -0.974 0.068 -103.5 231.5 -87.3
C8 0.404 1.884 -1.040 -126.7 102.4 -168.4
C9 0.833 1.703 1.587 -44.1 -13.3 -113.7
C10 -1.965 -2.540 -1.451 107.0 21.4 -118.8
C11 2.365 -0.228 3.210 171.8 18.1 -253.3
C12 -0.982 0.501 0.479 206.9 -88.9 -150.7
H13 -0.905 -0.400 0.641 210.5 -52.1 131.0
H14 -0.464 1.007 0.641 96.6 -8.4 260.6
H15 -0.705 0.999 -0.942 185.8 -161.5 271.1
H16 0.104 -0.310 -0.510 -132.6 -125.5 313.3
H17 0.045 -0.010 -0.215 -203.3 -257.6 217.9
H18 -0.666 0.850 -0.988 -60.7 -287.0 319.5
H19 0.082 0.115 0.058 -193.1 -87.1 21.5
H20 -0.175 -0.102 1.090 -120.7 70.5 218.0
H21 -0.091 0.863 1.065 -117.3 291.4 122.1
H22 -0.813 0.536 -0.374 -174.1 308.1 -112.9
H23 -0.451 -0.214 0.009 -4.3 274.0 -111.9
H24 -0.131 -0.549 0.113 -233.6 82.1 -166.5
H25 -0.137 -0.405 0.671 -100.7 124.2 -273.9
H26 -0.154 -0.739 0.158 -59.8 -99.7 -176.8
H27 0.850 1.696 1.512 136.6 95.5 -51.7
H28 0.098 0.659 -0.422 251.7 86.4 -273.3
H29 -1.671 -0.799 -2.698 112.4 -11.8 -331.8
H30 -0.169 0.271 -0.535 302.0 -87.5 -98.1
H31 0.012 0.080 -0.138 165.5 -188.0 -163.0

Cc1ccc(C[C@](N)(O)C(F)(F)F)cc1

Energy above the relaxed shape: 160 zJ

atom Fx Fy Fz x y z
C1 0.007 -0.027 -0.010 140.7 305.3 267.8
C2 0.004 0.051 0.017 114.8 200.1 163.6
C3 -0.006 -0.125 -0.014 68.4 234.7 36.9
C4 -0.007 0.176 0.107 41.9 136.9 -58.5
C5 -0.099 0.245 -0.553 61.3 1.8 -30.1
C6 -0.219 2.419 -5.081 29.1 -103.2 -132.5
C7 -0.243 0.289 -0.506 -104.8 -173.0 -103.9
N8 0.012 -0.056 0.035 -217.1 -86.3 -76.6
O9 0.111 0.020 0.025 -84.3 -256.9 6.5
C10 -0.006 0.034 -0.123 -143.6 -260.0 -224.5
F11 -0.015 0.001 0.036 -43.1 -338.6 -262.6
F12 0.042 0.029 0.018 -247.9 -338.3 -196.9
F13 -0.075 -0.094 0.019 -177.4 -183.9 -329.9
C14 0.059 -0.095 0.029 108.3 -32.9 96.6
C15 -0.033 -0.018 -0.028 134.7 65.0 191.6
H16 0.003 -0.008 -0.002 51.4 323.6 327.6
H17 0.002 0.010 -0.004 169.6 399.7 221.8
H18 -0.001 0.003 0.007 220.2 274.6 335.5
H19 -0.014 0.040 -0.015 53.7 339.0 12.1
H20 0.024 -0.042 0.007 6.9 166.1 -156.7
H21 0.012 0.168 -0.411 106.5 -179.8 -135.2
H22 0.362 -3.038 6.505 21.8 -44.1 -261.3
H23 0.041 -0.009 0.010 -247.8 -38.4 -160.3
H24 -0.011 0.003 -0.013 -188.3 -15.9 -9.7
H25 0.045 0.038 -0.047 -171.9 -280.1 39.3
H26 0.000 -0.005 0.002 124.0 -137.1 120.6
H27 0.006 -0.008 -0.012 171.6 35.8 289.1

NCC1=CCC[C@H]1CCl

Energy above the relaxed shape: 78 zJ

atom Fx Fy Fz x y z
N1 1.192 -0.383 -3.095 163.6 202.8 6.5
C2 1.229 -0.747 1.753 130.0 94.4 96.6
C3 0.980 0.906 0.243 56.2 -13.8 25.6
C4 -3.255 -1.143 -1.999 95.7 -139.8 16.8
C5 -2.370 4.272 3.391 -1.5 -225.3 -67.0
C6 4.475 -0.444 0.196 -126.3 -124.8 -76.9
C7 -1.236 -0.959 2.007 -67.3 14.1 -52.6
C8 -2.403 -1.597 0.075 -159.8 112.2 13.8
Cl9 0.268 0.212 -0.120 -215.6 55.9 176.2
H10 -1.830 -0.132 1.762 231.7 175.4 -68.9
H11 0.209 0.919 1.127 211.2 277.5 51.7
H12 -1.053 0.601 -0.523 219.2 47.7 146.9
H13 0.463 -0.171 -0.735 66.4 135.0 178.1
H14 2.526 -0.961 1.248 180.2 -179.9 61.1
H15 0.277 -1.156 0.358 -35.5 -314.4 -18.9
H16 1.403 -0.993 -2.860 34.2 -243.2 -162.5
H17 -1.595 -0.458 1.896 -197.2 -149.7 -4.1
H18 -1.611 -0.270 -2.901 -169.5 -130.8 -170.8
H19 0.796 0.824 -2.306 -42.5 62.9 -142.5
H20 1.199 1.901 0.574 -116.0 206.7 25.5
H21 0.337 -0.221 -0.088 -252.8 125.9 -42.1

C#CC[C@H](O)[C@H](O)CCCl

Energy above the relaxed shape: 84 zJ

atom Fx Fy Fz x y z
C1 0.043 0.107 -0.055 106.6 393.6 -45.5
C2 -0.351 -0.237 0.152 75.7 288.2 4.3
C3 -5.151 0.049 0.954 38.7 156.7 55.9
C4 -0.556 0.077 0.062 72.4 48.4 -46.5
O5 0.069 -0.092 0.009 -0.4 67.4 -167.1
C6 -0.027 -0.041 -0.006 40.8 -92.7 0.5
O7 0.026 0.019 0.017 84.1 -184.7 -98.6
C8 -0.028 -0.032 0.038 -106.4 -115.1 32.9
C9 0.028 -0.052 -0.032 -132.9 -255.5 82.6
Cl10 -0.008 -0.006 -0.010 -59.4 -281.6 244.1
H11 -0.004 -0.049 0.020 133.8 487.9 -86.3
H12 -0.306 0.009 0.077 92.1 136.8 149.0
H13 6.187 0.142 -1.250 -89.5 155.4 81.8
H14 0.062 0.067 0.040 179.7 52.2 -67.3
H15 0.006 0.050 -0.013 23.3 153.3 -202.9
H16 0.007 -0.009 0.014 100.9 -113.5 89.1
H17 -0.014 0.002 -0.008 53.1 -150.0 -182.9
H18 -0.001 0.007 0.002 -165.1 -98.8 -57.8
H19 0.017 -0.047 -0.033 -140.8 -44.0 108.1
H20 0.018 0.014 -0.003 -239.1 -274.5 94.4
H21 -0.018 0.024 0.025 -89.1 -329.7 16.4

COC/C(O)=C\C(=O)Cc1ccc(OC)cc1

Energy above the relaxed shape: 81 zJ

atom Fx Fy Fz x y z
C1 -0.104 1.058 -2.922 106.7 -521.4 -204.2
O2 1.661 -0.484 0.161 139.0 -384.7 -226.1
C3 -2.659 -2.063 -2.879 38.6 -294.5 -187.1
C4 3.528 0.831 -0.249 86.4 -156.4 -207.7
O5 -2.379 1.108 0.628 217.3 -147.6 -250.4
C6 -0.725 -2.811 -0.154 19.9 -42.3 -181.7
C7 -4.221 -3.179 1.379 -115.9 -44.2 -138.6
O8 2.705 3.165 -0.761 -184.3 -149.8 -119.7
C9 -0.179 0.135 -3.188 -181.8 89.2 -107.7
C10 -0.247 0.021 1.240 -128.0 142.9 18.3
C11 1.431 1.479 0.488 -47.9 254.1 19.5
C12 0.707 0.957 0.200 6.6 304.8 138.6
C13 -0.680 -0.585 -0.107 -22.0 242.5 259.5
O14 0.771 0.679 0.001 22.9 281.4 381.6
C15 -1.603 0.359 0.547 108.5 396.0 384.4
C16 -0.044 0.426 -4.792 -106.5 130.7 261.4
C17 1.718 2.236 1.443 -158.6 79.8 140.1
H18 -0.307 -0.111 -0.150 20.9 -547.9 -265.6
H19 0.264 0.322 0.163 190.0 -583.1 -236.2
H20 -0.385 -0.394 2.784 82.0 -540.0 -104.4
H21 -0.524 0.182 0.998 8.1 -313.6 -86.1
H22 1.100 0.624 1.683 -50.6 -313.2 -255.7
H23 0.233 -1.031 -0.121 249.9 -237.1 -257.5
H24 1.379 2.505 -0.396 68.1 48.2 -195.9
H25 -0.259 -0.785 1.711 -162.0 157.4 -196.0
H26 0.142 -0.160 -0.032 -289.5 73.3 -101.8
H27 -0.295 -0.337 0.181 -21.9 306.2 -72.6
H28 -0.795 -1.087 -0.294 71.4 394.3 137.8
H29 -0.105 0.019 -0.880 132.3 411.4 490.7
H30 0.521 -0.164 -0.206 198.2 379.7 326.6
H31 0.647 -0.614 0.562 53.8 483.5 343.2
H32 -0.629 -1.314 2.823 -129.6 85.1 351.0
H33 -0.667 -0.984 0.145 -222.0 -5.4 139.6

C#CC[C@H]1CC[C@H](c2ccc(F)cc2)C1=O

Energy above the relaxed shape: 1604 zJ

atom Fx Fy Fz x y z
C1 4.747 4.204 7.708 -158.4 325.6 237.5
C2 -1.175 -1.929 -2.983 -202.2 288.3 134.0
C3 -0.795 3.814 -6.357 -253.5 231.7 12.0
C4 7.831 4.817 13.530 -153.1 159.5 -81.9
C5 0.893 -17.976 28.458 -16.8 230.8 -117.4
C6 -8.949 1.098 -7.845 92.3 105.0 -104.8
C7 6.023 -2.540 0.664 38.4 20.3 5.8
C8 -18.674 8.768 24.791 102.0 -123.3 -5.8
C9 0.548 -0.813 -4.858 62.3 -212.2 109.9
C10 4.039 6.450 -4.832 83.8 -351.3 108.3
C11 0.007 -0.005 -0.176 176.2 -394.7 11.6
F12 -0.924 5.558 -2.573 218.5 -535.0 39.2
C13 -3.418 -10.263 10.376 218.5 -300.4 -95.2
C14 15.859 -4.535 -23.995 168.6 -177.1 -85.1
C15 27.584 27.074 -21.551 -114.6 26.7 15.5
O16 -26.933 -25.008 18.661 -181.8 -36.0 60.8
H17 -3.062 -2.657 -4.302 -101.1 377.0 328.9
H18 0.519 -2.042 2.700 -292.1 318.6 -58.5
H19 -0.836 -0.546 0.829 -337.3 166.2 23.4
H20 -6.029 -5.228 -10.294 -192.2 111.8 -152.3
H21 -2.222 0.354 -2.258 24.0 283.1 -23.2
H22 0.905 15.103 -22.575 -15.2 279.2 -186.8
H23 2.380 0.218 3.764 58.9 59.4 -212.7
H24 2.356 0.291 0.662 190.5 139.9 -111.8
H25 -0.896 -0.321 -0.404 81.8 61.5 100.0
H26 -1.661 1.063 2.652 -2.5 -169.8 178.2
H27 -1.966 -3.846 5.130 71.2 -408.3 188.4
H28 4.439 -1.291 -5.925 273.8 -358.3 -153.3
H29 -0.585 0.190 1.001 202.2 -121.6 -176.5